**Bond lengths and angles (calculated, gas phase, atoms numbered as in the SMILES, hydrogens last)**

CC(=O)Oc1ncc(N)cn1

| bond | length (Å) |
| --- | --- |
| C1-C2 | 1.495 |
| C2=O3 | 1.198 |
| C2-O4 | 1.365 |
| O4-C5 | 1.379 |
| C5:N6 | 1.320 |
| N6:C7 | 1.331 |
| C7:C8 | 1.393 |
| C8-N9 | 1.392 |
| C8:C10 | 1.393 |
| C10:N11 | 1.331 |
| N11:C5 | 1.320 |

| angle | value (degrees) |
| --- | --- |
| C1-C2-O3 | 126.7 |
| C1-C2-O4 | 110.3 |
| O3-C2-O4 | 123.0 |
| C2-O4-C5 | 114.7 |
| O4-C5-N6 | 115.9 |
| O4-C5-N11 | 115.9 |
| N6-C5-N11 | 128.1 |
| C5-N6-C7 | 115.6 |
| N6-C7-C8 | 122.6 |
| C7-C8-N9 | 122.2 |
| C7-C8-C10 | 115.5 |
| N9-C8-C10 | 122.2 |
| C8-C10-N11 | 122.6 |
| C10-N11-C5 | 115.6 |

CCCS[C@@H](c1c[nH]nc1N(C)[C@@H]1CCC[C@@H]2CCS[C@@H]21)C(C)C

| bond | length (Å) |
| --- | --- |
| C1-C2 | 1.523 |
| C2-C3 | 1.520 |
| C3-S4 | 1.808 |
| S4-C5 | 1.825 |
| C5-C6 | 1.495 |
| C6:C7 | 1.379 |
| C7:N8 | 1.349 |
| N8:N9 | 1.348 |
| N9:C10 | 1.330 |
| C10-N11 | 1.399 |
| N11-C12 | 1.458 |
| N11-C13 | 1.469 |
| C13-C14 | 1.520 |
| C14-C15 | 1.526 |
| C15-C16 | 1.524 |
| C16-C17 | 1.530 |
| C17-C18 | 1.525 |
| C18-C19 | 1.529 |
| C19-S20 | 1.827 |
| S20-C21 | 1.835 |
| C5-C22 | 1.540 |
| C22-C23 | 1.521 |
| C22-C24 | 1.526 |
| C10:C6 | 1.422 |
| C21-C13 | 1.536 |
| C21-C17 | 1.534 |

| angle | value (degrees) |
| --- | --- |
| C1-C2-C3 | 111.7 |
| C2-C3-S4 | 114.6 |
| C3-S4-C5 | 102.4 |
| S4-C5-C6 | 106.3 |
| S4-C5-C22 | 114.7 |
| C6-C5-C22 | 115.0 |
| C5-C6-C7 | 129.7 |
| C5-C6-C10 | 126.3 |
| C7-C6-C10 | 104.0 |
| C6-C7-N8 | 106.7 |
| C7-N8-N9 | 113.2 |
| N8-N9-C10 | 104.2 |
| N9-C10-N11 | 122.4 |
| N9-C10-C6 | 111.9 |

CCCS[C@@H](c1c[nH]nc1N(C)[C@@H]1CCC[C@H]2CCS[C@@H]21)C(C)C

| bond | length (Å) |
| --- | --- |
| C1-C2 | 1.523 |
| C2-C3 | 1.521 |
| C3-S4 | 1.809 |
| S4-C5 | 1.830 |
| C5-C6 | 1.500 |
| C6:C7 | 1.377 |
| C7:N8 | 1.352 |
| N8:N9 | 1.341 |
| N9:C10 | 1.332 |
| C10-N11 | 1.413 |
| N11-C12 | 1.464 |
| N11-C13 | 1.475 |
| C13-C14 | 1.536 |
| C14-C15 | 1.529 |
| C15-C16 | 1.528 |
| C16-C17 | 1.520 |
| C17-C18 | 1.518 |
| C18-C19 | 1.525 |
| C19-S20 | 1.828 |
| S20-C21 | 1.827 |
| C5-C22 | 1.541 |
| C22-C23 | 1.522 |
| C22-C24 | 1.523 |
| C10:C6 | 1.422 |
| C21-C13 | 1.538 |
| C21-C17 | 1.523 |

| angle | value (degrees) |
| --- | --- |
| C1-C2-C3 | 111.7 |
| C2-C3-S4 | 114.3 |
| C3-S4-C5 | 99.7 |
| S4-C5-C6 | 111.4 |
| S4-C5-C22 | 112.6 |
| C6-C5-C22 | 112.5 |
| C5-C6-C7 | 129.0 |
| C5-C6-C10 | 126.9 |
| C7-C6-C10 | 104.1 |
| C6-C7-N8 | 106.7 |
| C7-N8-N9 | 113.2 |
| N8-N9-C10 | 104.4 |
| N9-C10-N11 | 122.2 |
| N9-C10-C6 | 111.6 |

CCCS[C@@H](c1c[nH]nc1N(C)[C@@H]1CCC[C@H]2CCS[C@H]21)C(C)C

| bond | length (Å) |
| --- | --- |
| C1-C2 | 1.522 |
| C2-C3 | 1.522 |
| C3-S4 | 1.811 |
| S4-C5 | 1.825 |
| C5-C6 | 1.497 |
| C6:C7 | 1.378 |
| C7:N8 | 1.347 |
| N8:N9 | 1.348 |
| N9:C10 | 1.330 |
| C10-N11 | 1.399 |
| N11-C12 | 1.455 |
| N11-C13 | 1.469 |
| C13-C14 | 1.526 |
| C14-C15 | 1.522 |
| C15-C16 | 1.523 |
| C16-C17 | 1.527 |
| C17-C18 | 1.525 |
| C18-C19 | 1.522 |
| C19-S20 | 1.828 |
| S20-C21 | 1.833 |
| C5-C22 | 1.543 |
| C22-C23 | 1.523 |
| C22-C24 | 1.524 |
| C10:C6 | 1.424 |
| C21-C13 | 1.539 |
| C21-C17 | 1.538 |

| angle | value (degrees) |
| --- | --- |
| C1-C2-C3 | 113.3 |
| C2-C3-S4 | 111.2 |
| C3-S4-C5 | 98.5 |
| S4-C5-C6 | 112.1 |
| S4-C5-C22 | 108.7 |
| C6-C5-C22 | 114.1 |
| C5-C6-C7 | 127.1 |
| C5-C6-C10 | 129.0 |
| C7-C6-C10 | 103.7 |
| C6-C7-N8 | 107.1 |
| C7-N8-N9 | 113.0 |
| N8-N9-C10 | 104.3 |
| N9-C10-N11 | 120.9 |
| N9-C10-C6 | 111.9 |

C#CCCC(=O)/C=C/C(F)F

| bond | length (Å) |
| --- | --- |
| C1#C2 | 1.205 |
| C2-C3 | 1.461 |
| C3-C4 | 1.525 |
| C4-C5 | 1.511 |
| C5=O6 | 1.215 |
| C5-C7 | 1.485 |
| C7=C8 | 1.333 |
| C8-C9 | 1.488 |
| C9-F10 | 1.359 |
| C9-F11 | 1.359 |

| angle | value (degrees) |
| --- | --- |
| C1-C2-C3 | 178.7 |
| C2-C3-C4 | 111.4 |
| C3-C4-C5 | 111.8 |
| C4-C5-O6 | 121.8 |
| C4-C5-C7 | 119.0 |
| O6-C5-C7 | 119.2 |
| C5-C7-C8 | 124.6 |
| C7-C8-C9 | 121.7 |
| C8-C9-F10 | 109.8 |
| C8-C9-F11 | 109.8 |
| F10-C9-F11 | 106.8 |

C#CCCC(=O)/C=C\C(F)F

| bond | length (Å) |
| --- | --- |
| C1#C2 | 1.205 |
| C2-C3 | 1.461 |
| C3-C4 | 1.523 |
| C4-C5 | 1.509 |
| C5=O6 | 1.214 |
| C5-C7 | 1.491 |
| C7=C8 | 1.336 |
| C8-C9 | 1.495 |
| C9-F10 | 1.361 |
| C9-F11 | 1.362 |

| angle | value (degrees) |
| --- | --- |
| C1-C2-C3 | 178.3 |
| C2-C3-C4 | 111.3 |
| C3-C4-C5 | 112.6 |
| C4-C5-O6 | 121.9 |
| C4-C5-C7 | 114.9 |
| O6-C5-C7 | 123.2 |
| C5-C7-C8 | 126.2 |
| C7-C8-C9 | 126.9 |
| C8-C9-F10 | 108.6 |
| C8-C9-F11 | 108.0 |
| F10-C9-F11 | 106.7 |